**Effects of one substituent (computed, isolated molecules, 298.15 K, ±0.6 kcal/mol)**

Bond dissociation enthalpy:

substituent: molecule | product | bond dissociation enthalpy (kcal/mol)
dimethylamino: CN(C)c1ccc2ccc(C#N)nc2c1 | CN(C)c1[c]cc2ccc(C#N)nc2c1 + [H] | 111.1
tert-butyl: CC(C)(C)c1ccc2ccc(C#N)nc2c1 | CC(C)(C)c1[c]cc2ccc(C#N)nc2c1 + [H] | 111.7
isopropyl: CC(C)c1ccc2ccc(C#N)nc2c1 | CC(C)c1[c]cc2ccc(C#N)nc2c1 + [H] | 112.4
cyclopropyl: N#Cc1ccc2ccc(C3CC3)cc2n1 | N#Cc1ccc2c[c]c(C3CC3)cc2n1 + [H] | 112.4
vinyl: C=Cc1ccc2ccc(C#N)nc2c1 | C=Cc1[c]cc2ccc(C#N)nc2c1 + [H] | 112.5
carbamoyl: N#Cc1ccc2ccc(C(N)=O)cc2n1 | N#Cc1ccc2c[c]c(C(N)=O)cc2n1 + [H] | 112.8
phenyl: N#Cc1ccc2ccc(-c3ccccc3)cc2n1 | N#Cc1ccc2c[c]c(-c3ccccc3)cc2n1 + [H] | 112.8
ethyl: CCc1ccc2ccc(C#N)nc2c1 | CCc1[c]cc2ccc(C#N)nc2c1 + [H] | 112.9
methyl: Cc1ccc2ccc(C#N)nc2c1 | Cc1[c]cc2ccc(C#N)nc2c1 + [H] | 113.0
H: N#Cc1ccc2ccccc2n1 | N#Cc1ccc2c[c]ccc2n1 + [H] | 113.2
acetamido: CC(=O)Nc1ccc2ccc(C#N)nc2c1 | CC(=O)Nc1[c]cc2ccc(C#N)nc2c1 + [H] | 113.3
aminomethyl: N#Cc1ccc2ccc(CN)cc2n1 | N#Cc1ccc2c[c]c(CN)cc2n1 + [H] | 113.4
amino: N#Cc1ccc2ccc(N)cc2n1 | N#Cc1ccc2c[c]c(N)cc2n1 + [H] | 113.5
mercapto: N#Cc1ccc2ccc(S)cc2n1 | N#Cc1ccc2c[c]c(S)cc2n1 + [H] | 113.6
methylthio: CSc1ccc2ccc(C#N)nc2c1 | CSc1[c]cc2ccc(C#N)nc2c1 + [H] | 113.8
acetyl: CC(=O)c1ccc2ccc(C#N)nc2c1 | CC(=O)c1[c]cc2ccc(C#N)nc2c1 + [H] | 113.9
hydroxymethyl: N#Cc1ccc2ccc(CO)cc2n1 | N#Cc1ccc2c[c]c(CO)cc2n1 + [H] | 114.0
acetoxy: CC(=O)Oc1ccc2ccc(C#N)nc2c1 | CC(=O)Oc1[c]cc2ccc(C#N)nc2c1 + [H] | 114.2
ethynyl: C#Cc1ccc2ccc(C#N)nc2c1 | C#Cc1[c]cc2ccc(C#N)nc2c1 + [H] | 114.5
bromo: N#Cc1ccc2ccc(Br)cc2n1 | N#Cc1ccc2c[c]c(Br)cc2n1 + [H] | 114.6
hydroxy: N#Cc1ccc2ccc(O)cc2n1 | N#Cc1ccc2c[c]c(O)cc2n1 + [H] | 114.7
trifluoromethyl: N#Cc1ccc2ccc(C(F)(F)F)cc2n1 | N#Cc1ccc2c[c]c(C(F)(F)F)cc2n1 + [H] | 114.7
methoxycarbonyl: COC(=O)c1ccc2ccc(C#N)nc2c1 | COC(=O)c1[c]cc2ccc(C#N)nc2c1 + [H] | 114.8
methylsulfonyl: CS(=O)(=O)c1ccc2ccc(C#N)nc2c1 | CS(=O)(=O)c1[c]cc2ccc(C#N)nc2c1 + [H] | 114.9
chloro: N#Cc1ccc2ccc(Cl)cc2n1 | N#Cc1ccc2c[c]c(Cl)cc2n1 + [H] | 115.0
carboxy: N#Cc1ccc2ccc(C(=O)O)cc2n1 | N#Cc1ccc2c[c]c(C(=O)O)cc2n1 + [H] | 115.0
methoxy: COc1ccc2ccc(C#N)nc2c1 | COc1[c]cc2ccc(C#N)nc2c1 + [H] | 115.1
cyano: N#Cc1ccc2ccc(C#N)nc2c1 | N#Cc1[c]cc2ccc(C#N)nc2c1 + [H] | 115.1
formyl: N#Cc1ccc2ccc(C=O)cc2n1 | N#Cc1ccc2c[c]c(C=O)cc2n1 + [H] | 115.3
fluoro: N#Cc1ccc2ccc(F)cc2n1 | N#Cc1ccc2c[c]c(F)cc2n1 + [H] | 115.6
nitro: N#Cc1ccc2ccc([N+](=O)[O-])cc2n1 | N#Cc1ccc2c[c]c([N+](=O)[O-])cc2n1 + [H] | 116.1

Deprotonation enthalpy:

substituent: molecule | product | deprotonation enthalpy (kcal/mol)
nitro: O=[N+]([O-])CS(=O)(=O)NCc1ccccc1 | O=[N+]([O-])[CH-]S(=O)(=O)NCc1ccccc1 | 328.1
formyl: O=CCS(=O)(=O)NCc1ccccc1 | O=C[CH-]S(=O)(=O)NCc1ccccc1 | 334.3
methylsulfonyl: CS(=O)(=O)CS(=O)(=O)NCc1ccccc1 | CS(=O)(=O)[CH-]S(=O)(=O)NCc1ccccc1 | 336.1
carboxy: O=C(O)CS(=O)(=O)NCc1ccccc1 | O=C(O)[CH-]S(=O)(=O)NCc1ccccc1 | 336.4
cyano: N#CCS(=O)(=O)NCc1ccccc1 | N#C[CH-]S(=O)(=O)NCc1ccccc1 | 337.1
acetyl: CC(=O)CS(=O)(=O)NCc1ccccc1 | CC(=O)[CH-]S(=O)(=O)NCc1ccccc1 | 337.3
carbamoyl: NC(=O)CS(=O)(=O)NCc1ccccc1 | NC(=O)[CH-]S(=O)(=O)NCc1ccccc1 | 342.4
methoxycarbonyl: COC(=O)CS(=O)(=O)NCc1ccccc1 | COC(=O)[CH-]S(=O)(=O)NCc1ccccc1 | 345.1
trifluoromethyl: O=S(=O)(CC(F)(F)F)NCc1ccccc1 | O=S(=O)([CH-]C(F)(F)F)NCc1ccccc1 | 346.4
ethynyl: C#CCS(=O)(=O)NCc1ccccc1 | C#C[CH-]S(=O)(=O)NCc1ccccc1 | 347.8
phenyl: O=S(=O)(Cc1ccccc1)NCc1ccccc1 | O=S(=O)([CH-]c1ccccc1)NCc1ccccc1 | 351.8
methylthio: CSCS(=O)(=O)NCc1ccccc1 | CS[CH-]S(=O)(=O)NCc1ccccc1 | 353.4
vinyl: C=CCS(=O)(=O)NCc1ccccc1 | C=C[CH-]S(=O)(=O)NCc1ccccc1 | 353.4
bromo: O=S(=O)(CBr)NCc1ccccc1 | O=S(=O)([CH-]Br)NCc1ccccc1 | 355.0
mercapto: O=S(=O)(CS)NCc1ccccc1 | O=S(=O)([CH-]S)NCc1ccccc1 | 355.2
chloro: O=S(=O)(CCl)NCc1ccccc1 | O=S(=O)([CH-]Cl)NCc1ccccc1 | 356.7
hydroxymethyl: O=S(=O)(CCO)NCc1ccccc1 | O=S(=O)([CH-]CO)NCc1ccccc1 | 358.5
acetamido: CC(=O)NCS(=O)(=O)NCc1ccccc1 | CC(=O)N[CH-]S(=O)(=O)NCc1ccccc1 | 359.3
acetoxy: CC(=O)OCS(=O)(=O)NCc1ccccc1 | CC(=O)O[CH-]S(=O)(=O)NCc1ccccc1 | 361.4
aminomethyl: NCCS(=O)(=O)NCc1ccccc1 | NC[CH-]S(=O)(=O)NCc1ccccc1 | 363.1
tert-butyl: CC(C)(C)CS(=O)(=O)NCc1ccccc1 | CC(C)(C)[CH-]S(=O)(=O)NCc1ccccc1 | 364.7
cyclopropyl: O=S(=O)(CC1CC1)NCc1ccccc1 | O=S(=O)([CH-]C1CC1)NCc1ccccc1 | 364.8
fluoro: O=S(=O)(CF)NCc1ccccc1 | O=S(=O)([CH-]F)NCc1ccccc1 | 365.2
H: CS(=O)(=O)NCc1ccccc1 | [CH2-]S(=O)(=O)NCc1ccccc1 | 365.5
dimethylamino: CN(C)CS(=O)(=O)NCc1ccccc1 | CN(C)[CH-]S(=O)(=O)NCc1ccccc1 | 366.5
isopropyl: CC(C)CS(=O)(=O)NCc1ccccc1 | CC(C)[CH-]S(=O)(=O)NCc1ccccc1 | 366.7
ethyl: CCCS(=O)(=O)NCc1ccccc1 | CC[CH-]S(=O)(=O)NCc1ccccc1 | 367.0
hydroxy: O=S(=O)(CO)NCc1ccccc1 | O=S(=O)([CH-]O)NCc1ccccc1 | 367.8
methoxy: COCS(=O)(=O)NCc1ccccc1 | CO[CH-]S(=O)(=O)NCc1ccccc1 | 368.3
amino: NCS(=O)(=O)NCc1ccccc1 | N[CH-]S(=O)(=O)NCc1ccccc1 | 368.3
methyl: CCS(=O)(=O)NCc1ccccc1 | C[CH-]S(=O)(=O)NCc1ccccc1 | 369.6

Proton affinity:

substituent: molecule | product | proton affinity (kcal/mol)
cyano: C=CC(O)C(=O)OCC#N | C=CC([OH2+])C(=O)OCC#N | 186.2
nitro: C=CC(O)C(=O)OC[N+](=O)[O-] | C=CC([OH2+])C(=O)OC[N+](=O)[O-] | 187.8
trifluoromethyl: C=CC(O)C(=O)OCC(F)(F)F | C=CC([OH2+])C(=O)OCC(F)(F)F | 188.1
fluoro: C=CC(O)C(=O)OCF | C=CC([OH2+])C(=O)OCF | 188.4
chloro: C=CC(O)C(=O)OCCl | C=CC([OH2+])C(=O)OCCl | 189.9
bromo: C=CC(O)C(=O)OCBr | C=CC([OH2+])C(=O)OCBr | 190.0
mercapto: C=CC(O)C(=O)OCS | C=CC([OH2+])C(=O)OCS | 190.9
hydroxy: C=CC(O)C(=O)OCO | C=CC([OH2+])C(=O)OCO | 191.4
ethynyl: C#CCOC(=O)C(O)C=C | C#CCOC(=O)C([OH2+])C=C | 193.3
H: C=CC(O)C(=O)OC | C=CC([OH2+])C(=O)OC | 193.5
hydroxymethyl: C=CC(O)C(=O)OCCO | C=CC([OH2+])C(=O)OCCO | 195.4
acetoxy: C=CC(O)C(=O)OCOC(C)=O | C=CC([OH2+])C(=O)OCOC(C)=O | 195.8
formyl: C=CC(O)C(=O)OCC=O | C=CC([OH2+])C(=O)OCC=O | 196.1
carboxy: C=CC(O)C(=O)OCC(=O)O | C=CC([OH2+])C(=O)OCC(=O)O | 196.6
methylsulfonyl: C=CC(O)C(=O)OCS(C)(=O)=O | C=CC([OH2+])C(=O)OCS(C)(=O)=O | 197.3
benzyl: C=CC(O)C(=O)OCCc1ccccc1 | C=CC([OH2+])C(=O)OCCc1ccccc1 | 198.1